# Bond strengths of C=CCNC(=O)OCF (calculated, gas phase, 298.15 K, from a machine-learned potential, ±2 kJ/mol)

bond  radicals formed                         bond dissociation enthalpy (kJ/mol)
C-H   C=C[CH]NC(=O)OCF + hydrogen atom, [H]   334
C-N   allyl radical, [CH2]C=C + [NH]C(=O)OCF  347
C-C   vinyl radical, [CH]=C + [CH2]NC(=O)OCF  395
C-O   C=CCNC([O])=O + [CH2]F                  397
C-O   C=CCN[C]=O + [O]CF                      397
C-H   C=CCNC(=O)O[CH]F + hydrogen atom, [H]   426
C-N   C=CC[NH] + O=[C]OCF                     432
N-H   C=CC[N]C(=O)OCF + hydrogen atom, [H]    456
C-H   C=[C]CNC(=O)OCF + hydrogen atom, [H]    459
C-H   [CH]=CCNC(=O)OCF + hydrogen atom, [H]   465
C-F   [CH2]OC(=O)NCC=C + fluorine atom, [F]   484